**Computed acidities (gas phase, 298.15 K, ±2 kJ/mol)**

**COC(=O)CC(=O)N(C)CNC(C)=O**

ion formed	atom	deprotonation enthalpy (kJ/mol)
COC(=O)[CH-]C(=O)N(C)CNC(C)=O	C	1428
COC(=O)CC(=O)N(C)C[N-]C(C)=O	N	1458
[CH2-]C(=O)NCN(C)C(=O)CC(=O)OC	C	1547

**COC(=O)CC(=O)N(C)CO**

ion formed	atom	deprotonation enthalpy (kJ/mol)
COC(=O)[CH-]C(=O)N(C)CO	C	1437
COC(=O)CC(=O)N(C)C[O-]	O	1497

**COC(=O)CC(=O)N(C)COC(C)=O**

ion formed	atom	deprotonation enthalpy (kJ/mol)
COC(=O)[CH-]C(=O)N(C)COC(C)=O	C	1451
[CH2-]C(=O)OCN(C)C(=O)CC(=O)OC	C	1500

**COC(=O)CC(=O)N(C)CS**

ion formed	atom	deprotonation enthalpy (kJ/mol)
COC(=O)CC(=O)N(C)C[S-]	S	1416
COC(=O)[CH-]C(=O)N(C)CS	C	1441

**COC(=O)CC(=O)N(C)CS(C)(=O)=O**

ion formed	atom	deprotonation enthalpy (kJ/mol)
COC(=O)[CH-]C(=O)N(C)CS(C)(=O)=O	C	1419
COC(=O)CC(=O)N(C)[CH-]S(C)(=O)=O	C	1482
[CH2-]S(=O)(=O)CN(C)C(=O)CC(=O)OC	C	1495

**COC(=O)CC(=O)N(C)CSC**

ion formed	atom	deprotonation enthalpy (kJ/mol)
COC(=O)[CH-]C(=O)N(C)CSC	C	1450